Conformers (computed, isolated molecules, atoms numbered as in the SMILES, hydrogens last, ±0.1 kcal/mol)

**O=C(OCCc1ccccc1)c1cccc(S)c1**

conformer: shape | ΔE (kcal/mol)
1: O1-C2-O3-C4 9°; C2-O3-C4-C5 80°; O3-C4-C5-C6 54°; C4-C5-C6-C7 -92°; O1-C2-C12-C13 14° | 0.00
2: O1-C2-O3-C4 -7°; C2-O3-C4-C5 -78°; O3-C4-C5-C6 -55°; C4-C5-C6-C7 94°; O1-C2-C12-C13 -10° | 0.02
3: O1-C2-O3-C4 0°; C2-O3-C4-C5 -82°; O3-C4-C5-C6 -178°; C4-C5-C6-C7 -83°; O1-C2-C12-C13 -180° | 0.24
4: O1-C2-O3-C4 -5°; C2-O3-C4-C5 176°; O3-C4-C5-C6 56°; C4-C5-C6-C7 -97°; O1-C2-C12-C13 -11° | 0.33
5: O1-C2-O3-C4 0°; C2-O3-C4-C5 -82°; O3-C4-C5-C6 -179°; C4-C5-C6-C7 94°; O1-C2-C12-C13 -1° | 0.38

**C=CCC(=C)/C=C/CC(=O)O**

1: C1-C2-C3-C4 -117°; C2-C3-C4-C5 9°; C3-C4-C6-C7 0°; C6-C7-C8-C9 -126°; C7-C8-C9-O10 -13° | 0.00
2: C1-C2-C3-C4 129°; C2-C3-C4-C5 106°; C3-C4-C6-C7 -1°; C6-C7-C8-C9 129°; C7-C8-C9-O10 12° | 0.04
3: C1-C2-C3-C4 8°; C2-C3-C4-C5 -104°; C3-C4-C6-C7 -1°; C6-C7-C8-C9 -128°; C7-C8-C9-O10 -12° | 0.18
4: C1-C2-C3-C4 122°; C2-C3-C4-C5 -107°; C3-C4-C6-C7 5°; C6-C7-C8-C9 126°; C7-C8-C9-O10 9° | 0.20
5: C1-C2-C3-C4 130°; C2-C3-C4-C5 108°; C3-C4-C6-C7 -4°; C6-C7-C8-C9 -116°; C7-C8-C9-O10 116° | 0.46

**CN[C@@H]1CCCc2cnsc21**

conformer: shape; ΔE (kcal/mol)
1: C1-N2-C3-C4 -63°; 0.00
2: C1-N2-C3-C4 53°; 0.63
3: C1-N2-C3-C4 -82°; 0.70
4: C1-N2-C3-C4 68°; 1.25
5: C1-N2-C3-C4 -73°; 1.53

**C=CC[C@@H]1O[C@@H]1CC#N**

conformer: shape | ΔE (kcal/mol)
1: C1-C2-C3-C4 115°; C2-C3-C4-O5 159°; O5-C6-C7-C8 -160° | 0.00
2: C1-C2-C3-C4 -8°; C2-C3-C4-O5 154°; O5-C6-C7-C8 -173° | 0.32
3: C1-C2-C3-C4 -120°; C2-C3-C4-O5 -75°; O5-C6-C7-C8 -154° | 0.39
4: C1-C2-C3-C4 119°; C2-C3-C4-O5 -80°; O5-C6-C7-C8 -157° | 0.90
5: C1-C2-C3-C4 -6°; C2-C3-C4-O5 155°; O5-C6-C7-C8 82° | 1.07

18
C=CC[C@@H]1O[C@@H]1CC#N conformer 1, 0.00 kcal/mol
C 1.5291 1.9619 1.6133
C 0.9170 0.9002 1.0926
C -0.5213 0.8912 0.6661
C -0.6362 0.6948 -0.8215
O -1.8847 0.2072 -1.3380
C -0.7290 -0.6127 -1.4726
C -0.7626 -1.9134 -0.7056
C 0.5897 -2.4355 -0.5081
N 1.6725 -2.8109 -0.3569
H 2.5702 1.9261 1.8980
H 0.9991 2.8922 1.7724
H 1.4757 -0.0175 0.9412
H -1.0724 0.1042 1.1816
H -0.9944 1.8376 0.9316
H -0.2111 1.4971 -1.4157
H -0.3562 -0.7002 -2.4873
H -1.2361 -1.7727 0.2628
H -1.3494 -2.6498 -1.2539

18
C=CC[C@@H]1O[C@@H]1CC#N conformer 2, 0.32 kcal/mol
C 0.3976 0.2671 2.0776
C -0.6369 0.9437 1.5804
C -0.8150 1.3375 0.1428
C 0.3857 1.0766 -0.7178
O 0.1361 0.8704 -2.1178
C 0.6696 -0.2086 -1.3588
C -0.2245 -1.4176 -1.2189
C 0.3594 -2.3891 -0.2938
N 0.8498 -3.1416 0.4335
H 0.4386 0.0120 3.1259
H 1.2239 -0.0610 1.4626
H -1.4387 1.2403 2.2464
H -1.6826 0.8270 -0.2795
H -1.0519 2.4025 0.0855
H 1.2416 1.7143 -0.5230
H 1.7038 -0.4439 -1.5881
H -0.3431 -1.8935 -2.1924
H -1.2132 -1.1361 -0.8647

18
C=CC[C@@H]1O[C@@H]1CC#N conformer 3, 0.39 kcal/mol
C 2.9225 -0.9715 1.1380
C 1.7587 -0.3345 1.2466
C 0.6176 -0.5043 0.2894
C 0.2574 0.8037 -0.3592
O -0.4661 1.7559 0.4419
C -1.1043 1.2075 -0.7067
C -2.3128 0.3435 -0.4334
C -2.5202 -0.6208 -1.5142
N -2.6525 -1.3772 -2.3779
H 3.7189 -0.8134 1.8501
H 3.1045 -1.6735 0.3346
H 1.6001 0.3652 2.0594
H 0.8880 -1.2192 -0.4904
H -0.2485 -0.9030 0.8186
H 1.0585 1.2592 -0.9324
H -1.2290 1.9060 -1.5270
H -2.1914 -0.1913 0.5051
H -3.2013 0.9677 -0.3424

18
C=CC[C@@H]1O[C@@H]1CC#N conformer 4, 0.90 kcal/mol
C 1.5934 1.3861 2.2718
C 0.9963 0.2245 2.0170
C -0.0612 0.0360 0.9718
C 0.3712 -0.9554 -0.0736
O 1.2501 -0.4885 -1.1081
C -0.0567 -0.9225 -1.4713
C -0.9679 0.1460 -2.0269
C -2.3726 -0.2237 -1.8522
N -3.4730 -0.5403 -1.6934
H 1.3347 2.2817 1.7227
H 2.3540 1.4717 3.0336
H 1.2818 -0.6574 2.5805
H -0.9767 -0.3465 1.4325
H -0.2963 0.9961 0.5155
H 0.6589 -1.9272 0.3164
H -0.0841 -1.8612 -2.0141
H -0.7689 0.2842 -3.0892
H -0.7830 1.0965 -1.5329